# Geometry of N#CCCSSCCl, C4H6ClNS2, calculated (isolated molecules, Å, at the energy minimum)

Rotational constants (GHz): 1.577, 0.695, 0.548

14
C4H6ClNS2
Cl 0.64 -2.56 -0.91
S -0.15 1.05 -1.40
C 1.52 -1.38 -1.91
H -2.04 0.94 -0.04
H 0.62 0.67 1.46
S 1.70 0.25 -1.17
N -1.79 0.28 3.45
H -1.11 -0.56 0.10
C -1.16 0.63 2.54
H 2.53 -1.76 -2.06
C -1.04 0.53 0.09
H -0.35 2.14 1.35
H 1.00 -1.30 -2.86
C -0.40 1.05 1.37